Computed geometry (isolated molecules, Å, at the energy minimum):

CC(=O)N[C@@H]1[C@H]2CCCN[C@@]23CCC[C@H]3[C@]1(O)[C@H](C)O, C15H26N2O3:

46
C15H26N2O3
H 1.9840 2.0406 2.0666
H 3.6834 2.6191 0.5541
H 1.5080 0.6345 -2.5712
H 1.1425 -3.5708 1.2427
C 2.7731 1.6923 -1.1640
H 0.7721 2.0863 -1.9129
O -2.8936 -1.4044 -1.5752
N 2.0133 1.5472 1.1812
H -2.1842 -2.8643 0.6823
H 2.1643 3.3545 0.0460
H 0.1938 -1.6158 -2.0679
H -2.3145 1.8089 0.9654
C 0.7852 0.4196 -0.5358
H -1.3313 0.5396 -0.8821
C -1.4933 2.2256 1.5457
C 0.6500 1.2287 0.7520
N -0.6546 -1.2047 -1.7224
H -1.8523 3.1354 2.0250
O -1.2780 -3.1216 0.4850
C -0.2739 2.4860 0.6501
H -0.8461 -2.8480 -3.6746
H 0.2822 3.3503 1.0174
H 1.4999 -0.3734 -0.2963
C -0.8826 -0.7225 0.7815
H 1.1620 -2.6214 -0.2344
H -0.5671 2.7186 -0.3737
H 3.2397 2.3651 -1.8845
C -1.8298 -1.7630 -2.0754
H 0.5976 -0.2776 2.3207
C -0.5787 -0.2236 -0.6611
H 3.4215 0.8192 -1.0606
C -0.1116 0.2773 1.7051
H -1.8315 -3.8117 -2.5612
C -1.0132 1.1753 2.5437
C 1.3996 1.2284 -1.6611
C -1.7664 -2.8642 -3.0949
H -2.6226 -2.7823 -3.7576
C 0.9783 -2.5741 0.8377
H -0.6112 -2.2295 2.2143
H -1.8286 0.6342 3.0172
H -2.7171 -0.8177 0.1690
H -0.4119 1.6440 3.3280
H 1.6978 -1.8946 1.2904
C -0.4515 -2.1665 1.1299
O -2.2847 -0.6743 1.0288
C 2.6822 2.3953 0.1874

Rotational constants (GHz): 0.525, 0.294, 0.257

N#C[C@@H]1CCCCS1, C6H9NS:

17
C6H9NS
H 0.5156 -0.7791 2.1451
H 0.9722 1.1811 0.7085
H 1.6528 0.8833 -1.6431
H -0.7459 1.4312 -1.2344
H 1.2817 -0.8361 -1.5650
C 1.1961 0.1778 0.3361
H -0.5650 0.4072 -2.6589
N -1.8799 1.7436 1.7179
H 2.2418 -0.0190 0.5730
H -1.7528 -1.3845 1.3354
H 0.5645 -1.8469 0.7401
S -1.6027 -0.7816 -0.9313
C -0.4384 0.4418 -1.5780
C -1.1706 -0.6177 0.8256
C 0.3264 -0.8356 1.0718
C -1.5944 0.6902 1.3336
C 0.9985 0.1444 -1.1764

Rotational constants (GHz): 2.210, 1.688, 1.354

CCO[C@@]12CCCC[C@H]1N(C#N)CS2, C10H16N2OS:

30
C10H16N2OS
H 1.7090 -1.0925 2.5740
H 2.5437 0.5244 0.6387
H -0.0875 1.3016 1.9973
C -1.2704 -2.1250 -1.1420
H -0.0704 -2.5262 1.6894
C 1.5344 0.9395 0.6297
N 0.0704 -2.0552 -1.0628
C -2.3270 2.0572 -1.1340
H -1.0823 -1.1280 1.3211
H -2.9338 1.7970 -0.2689
C -0.0527 -1.4750 1.4008
C 0.6987 0.1488 -0.3666
H -2.5947 1.3901 -1.9504
O -0.6394 0.5752 -0.4101
N -2.4199 -2.2726 -1.2183
H 0.2120 -0.6976 3.3956
H -0.2428 2.1445 -1.6846
H 1.6764 -1.6659 0.1574
H -2.5533 3.0821 -1.4242
H 1.5005 1.3402 2.7462
H 1.6130 -2.3169 -2.4581
H -0.5729 2.6011 -0.0020
H 1.6194 1.9830 0.3264
C 0.8890 0.8144 2.0125
C 0.7198 -0.6466 2.4329
C 0.6438 -1.3194 0.0667
C 0.7656 -1.6584 -2.2858
H 0.0853 -1.6921 -3.1304
S 1.4258 0.0515 -2.0408
C -0.8597 1.9208 -0.8097

Rotational constants (GHz): 0.696, 0.617, 0.560

O=C[C@@H](C[C@@H]1CO1)C1CCC1, C9H14O2:

25
C9H14O2
C 2.0603 1.0483 0.8402
C 0.5849 0.5868 0.7348
H -0.5610 2.2520 -0.3035
H 1.3765 3.1184 1.0049
H 2.6872 0.4867 0.1456
H 0.8172 -1.0770 -0.5725
H 0.5396 1.3085 -1.3276
H -1.7212 -0.9168 1.1172
C 0.2998 -0.8681 0.3729
H -3.3827 -0.7782 -2.5029
H 0.0525 0.8451 1.6547
H -1.2814 -2.2881 0.1206
H -1.9595 0.5233 -0.9216
C -2.6337 -1.2943 -1.9169
C -1.1776 -1.2070 0.2152
H 2.0343 -1.5995 1.5422
H 2.5294 1.0491 1.8218
C 0.9466 -1.7465 1.4141
C 0.3756 1.6991 -0.3227
H 2.3089 2.8693 -0.4815
O 0.3594 -2.5516 2.0973
C 1.6348 2.3991 0.2296
H -2.8121 -2.3459 -1.7317
O -1.2799 -0.9661 -2.2493
C -1.7978 -0.5466 -0.9809

Rotational constants (GHz): 1.299, 0.847, 0.556